Computed bonds broken and formed (gas phase, 298.15 K, bond dissociation enthalpies in kcal/mol, machine-learned potential, ±0.5 kcal/mol)

CNc1cnsc1C + ClCl → CCl + CNc1cnsc1Cl
Broken: C-C in CNc1cnsc1C 107.5, Cl-Cl in ClCl 57.8
Formed: C-Cl in CCl 83.6, C-Cl in CNc1cnsc1Cl 97.7
ΔH = 165.3 - 181.3 = -16.0 kcal/mol

CNc1coc(OC)c1 + [H][H] → CO + CNc1ccoc1
Broken: O-C in CNc1coc(OC)c1 108.9, H-H in [H][H] 104.1
Formed: O-H in CO 104.7, C-H in CNc1ccoc1 119.2
ΔH = 213.0 - 223.9 = -10.9 kcal/mol